# Bond strengths of CC(=O)C(C)CC(N)=O (calculated, isolated molecules, 298.15 K, ±0.5 kcal/mol)

bond: radicals formed | bond dissociation enthalpy (kcal/mol)
N-H: CC(=O)C(C)CC([NH])=O + [H] | 112.3
C-H: [CH2]C(CC(N)=O)C(C)=O + [H] | 101.3
C-N: CC(=O)C(C)C[C]=O + [NH2] | 99.9
C-H: [CH2]C(=O)C(C)CC(N)=O + [H] | 96.5
C-H: CC(=O)C(C)[CH]C(N)=O + [H] | 96.2
C-C: [CH2]C(C)C(C)=O + N[C]=O | 90.3
C-H: C[C](CC(N)=O)C(C)=O + [H] | 87.2
C-C: [CH3] + CC([C]=O)CC(N)=O | 86.0
C-C: C[C]=O + C[CH]CC(N)=O | 83.8
C-C: CC(=O)[CH]CC(N)=O + [CH3] | 80.4
C-C: C[CH]C(C)=O + [CH2]C(N)=O | 78.8